Distorted molecules, calculated positions (Å) and forces (eV/Å, ±0.009). Atoms in the order of the SMILES, hydrogens last

C#C[C@@H](O)Cc1ccc(C)cc1

Energy above the relaxed shape: 4.144 eV

atom x y z Fx Fy Fz
C1 3.017 -0.629 1.660 5.909 -1.513 45.229
C2 2.891 -0.599 0.675 -5.295 1.284 -40.463
C3 2.674 -0.549 -0.778 0.108 0.047 0.104
O4 2.160 -1.773 -1.270 -0.052 -0.019 -0.010
C5 1.785 0.642 -1.174 0.047 -0.047 -0.046
C6 0.386 0.522 -0.641 0.032 0.012 -0.014
C7 0.034 1.068 0.594 -0.016 -0.019 0.003
C8 -1.252 0.919 1.097 -0.014 -0.003 0.009
C9 -2.226 0.215 0.389 0.020 0.017 0.001
C10 -3.607 0.030 0.950 -0.021 0.002 -0.008
C11 -1.875 -0.325 -0.847 -0.011 -0.004 0.006
C12 -0.590 -0.172 -1.356 -0.007 -0.002 0.006
H13 3.191 -0.688 2.920 -0.673 0.239 -4.778
H14 3.641 -0.431 -1.265 -0.046 0.000 -0.031
H15 1.305 -1.914 -0.851 0.026 -0.005 -0.014
H16 1.768 0.678 -2.263 -0.017 0.016 -0.003
H17 2.255 1.557 -0.812 -0.008 -0.002 0.005
H18 0.774 1.615 1.163 0.007 0.008 0.004
H19 -1.505 1.361 2.053 0.001 -0.007 -0.008
H20 -3.891 0.873 1.579 0.002 -0.005 -0.008
H21 -4.344 -0.068 0.155 0.010 0.003 0.017
H22 -3.658 -0.871 1.563 -0.003 -0.007 0.005
H23 -2.617 -0.863 -1.423 -0.002 0.003 -0.001
H24 -0.343 -0.586 -2.325 0.004 -0.002 -0.005

C=CCC(=O)/C=C\c1ccc(OC)cc1

Energy above the relaxed shape: 8.618 eV

atom x y z Fx Fy Fz
C1 -2.522 -0.629 -1.414 -6.225 10.241 4.594
C2 -1.845 -1.540 -1.817 6.642 -11.121 -3.505
C3 -0.285 -1.496 -2.235 -3.158 -1.008 12.641
C4 0.476 -2.713 -1.571 0.920 2.945 3.870
O5 0.135 -3.796 -1.162 -1.140 -0.342 -1.586
C6 1.825 -2.268 -0.953 1.286 -7.419 -4.433
C7 2.470 -1.282 -0.458 5.181 1.751 0.958
C8 1.796 -0.274 0.179 -4.041 7.706 1.027
C9 0.499 -0.379 0.727 -2.264 -0.564 2.372
C10 -0.266 0.778 1.453 5.705 -3.569 -3.687
C11 0.473 1.973 1.387 -14.129 -2.929 5.898
O12 -0.249 3.048 1.814 -0.694 2.953 1.726
C13 -1.621 3.001 2.562 2.407 -3.654 -3.231
C14 1.485 2.161 0.701 5.312 5.096 -2.079
C15 2.131 1.296 0.043 6.750 -9.696 -1.752
H16 -3.636 -0.642 -1.191 1.584 -0.463 -0.238
H17 -2.090 0.435 -1.109 -0.647 -2.149 -1.118
H18 -2.237 -2.709 -1.834 0.720 3.177 -0.368
H19 -0.271 -1.681 -3.104 0.513 -1.400 -12.252
H20 0.138 -0.630 -1.805 0.670 1.030 -0.344
H21 2.541 -3.222 -1.210 -1.512 2.225 0.460
H22 3.692 -1.198 -0.402 -3.132 -0.686 -0.150
H23 -0.088 -1.422 0.853 1.719 2.256 -0.463
H24 -1.163 0.406 1.837 -1.211 0.544 0.835
H25 -1.462 2.239 3.330 -0.280 0.470 0.334
H26 -1.833 3.990 2.926 -0.065 0.116 -0.356
H27 -2.268 2.463 1.749 0.453 1.695 1.662
H28 1.858 3.119 0.803 0.915 2.052 -0.230
H29 3.287 1.345 -0.108 -2.278 0.742 -0.583